**Computed geometry (isolated molecules, Å, at the energy minimum)**

51
C18H29N3O
H 1.128 0.240 0.445
H 0.810 2.756 2.607
H 3.876 0.832 -2.892
H 1.572 -2.443 1.805
H 4.460 -0.811 -2.623
C -0.118 -1.082 -1.754
C -0.805 1.764 1.590
H 0.000 -0.009 -1.937
C -1.719 2.759 2.319
C 0.472 1.732 2.451
C 3.565 -0.187 -2.672
C 2.204 -1.558 -1.386
H 2.829 -1.308 1.263
C 0.339 -1.888 -2.970
C -1.406 0.349 1.471
H -0.043 -2.906 -2.879
H 0.256 1.299 3.429
C 2.564 -0.766 -3.672
H 1.835 0.005 -3.938
C 1.814 -1.393 1.649
N -2.274 -2.326 1.667
H 2.887 -2.292 -0.957
H 3.022 -1.121 -4.595
H -4.734 2.229 0.353
N 2.887 -0.252 -1.374
C -3.933 0.989 1.627
O -3.915 1.733 0.411
H 2.286 -2.856 -3.166
H -4.155 -1.586 1.869
C -0.592 -0.791 1.206
C -3.119 -1.311 1.713
H 1.297 1.184 2.015
H -1.163 -1.253 -1.495
C 1.875 -1.889 -2.879
H -2.589 3.028 1.730
H -0.019 -1.486 -3.918
H -2.029 2.378 3.293
N -1.020 -2.049 1.347
C 0.826 -0.780 0.657
C 0.852 -1.554 -0.667
H -4.844 0.390 1.682
H 0.599 -2.593 -0.440
H -0.105 3.353 0.311
H 2.179 0.476 -1.374
H -1.451 2.422 -0.367
H -3.920 1.652 2.491
H 1.772 -0.892 2.616
H -1.147 3.670 2.492
C -0.524 2.351 0.201
H 0.182 1.753 -0.372
C -2.764 0.038 1.618

Structure: C[C@H](c1nncc(CO)c1C(C)(C)C)[C@H]1CC[C@H]2CCN[C@H]21

51
C18H29N3O
C -0.140 1.400 3.492
H 2.296 -3.116 -0.454
H 2.491 4.377 0.364
C -1.835 0.983 1.777
C 0.438 1.756 0.984
H -2.063 0.274 -2.393
H 1.792 4.640 2.327
H -0.664 -4.924 -0.876
H -0.366 -1.101 2.759
C 1.911 3.478 0.195
C -0.322 0.933 2.042
C 1.748 -2.717 -1.306
H -0.551 2.388 3.669
C 0.459 -0.651 -1.971
C -0.246 -1.972 -2.306
H 0.147 -2.308 -3.275
H -0.681 0.698 4.128
N -1.693 -2.171 -2.366
C 1.807 -1.166 -1.361
H -2.186 2.013 1.854
H 2.173 -3.155 -2.211
H -2.350 0.394 2.536
H 1.931 -0.773 -0.351
H -2.682 -3.923 -1.707
H 0.178 -1.011 1.089
H -0.961 1.644 -2.575
H 0.664 -0.081 -2.874
H 2.658 -0.806 -1.934
C 0.253 -2.964 -1.271
N 2.034 2.956 -1.013
H -0.844 -0.354 -0.289
H -2.121 0.601 0.802
C 0.500 1.329 -0.376
C -1.443 0.987 -1.852
H 0.088 -4.753 -2.461
C -0.478 -4.227 -1.691
C -1.807 -3.654 -2.295
H -2.096 -1.791 -1.517
H -1.957 -4.040 -3.302
H 0.905 1.367 3.798
H 1.336 3.312 3.371
H -0.135 -2.637 -0.297
N 1.279 1.907 -1.297
C 1.130 2.952 1.229
H 1.253 -0.515 2.382
H -2.080 1.597 -1.211
C 1.071 3.831 2.459
H -0.466 4.879 1.895
C -0.360 0.261 -1.041
C 0.214 -0.511 2.049
O -0.229 4.366 2.671

Structure: C[C@H](c1nncc(CO)c1C(C)(C)C)[C@H]1CC[C@@H]2CCN[C@H]21

51
C18H29N3O
H -1.080 0.008 -4.521
H 1.030 0.032 -3.443
C 1.334 -0.382 -0.967
C -0.205 0.150 3.960
C -0.950 -1.498 -1.544
H 2.957 -0.209 -2.408
H 0.353 0.949 4.433
H 1.064 -1.631 -3.986
C -0.955 -0.771 -3.771
H -3.655 -1.671 -0.209
C 2.815 -0.455 -1.356
C 0.529 -0.933 -3.346
H -3.240 0.028 0.007
C 0.823 0.200 1.555
C 0.776 1.725 1.335
H 0.946 0.612 -1.171
N 1.224 -2.576 1.895
H -1.490 -2.026 0.367
C 1.178 -0.707 0.512
H 0.890 3.594 2.361
C -0.495 2.107 0.564
H 3.173 -1.469 -1.184
H -3.711 0.189 -2.312
H -0.587 1.578 -0.380
C 0.728 -1.817 2.854
C -2.974 -0.882 -0.534
H 2.024 3.301 0.573
C 2.033 2.211 0.590
H -0.321 -0.645 4.701
C -3.071 -0.656 -2.067
N -1.551 -1.224 -0.245
H 2.102 1.874 -0.436
H 0.518 -2.332 3.783
H -1.258 -2.487 -1.923
H -0.162 2.457 3.177
H -1.947 0.035 3.108
C 0.495 -0.439 2.757
H -1.376 1.877 1.162
H 2.935 1.894 1.116
H -0.485 3.180 0.364
O -1.478 0.692 3.629
H 3.425 0.223 -0.763
H -1.285 0.517 -2.101
H -3.471 -1.543 -2.562
C -1.611 -0.474 -2.438
H 1.030 -2.345 -1.732
H -1.349 -1.702 -4.183
N 1.399 -2.009 0.708
C 0.548 -1.376 -1.841
H 1.610 2.281 3.279
C 0.772 2.545 2.633

Structure: C[C@H](c1nncc(CO)c1C(C)(C)C)[C@@H]1CC[C@H]2CCN[C@@H]21

20
C4H7BF3NO4
H 1.720 0.464 2.650
C -0.602 0.263 -3.257
O -0.572 1.235 -2.328
B 0.275 -1.227 2.521
H 0.037 0.988 2.502
F 0.469 0.293 -4.053
F -0.644 -0.956 -2.714
F -1.680 0.436 -3.995
C 0.495 1.139 -1.387
H -1.231 -1.157 1.349
H 0.589 -2.747 3.667
H 0.894 2.141 -1.257
H 1.293 0.495 -1.752
O 0.983 -1.893 3.474
H -1.820 0.578 -0.513
O 1.037 0.487 0.759
N -1.201 0.381 0.267
C 0.770 0.248 2.171
C -0.000 0.626 -0.057
O -0.811 -1.794 1.953

Structure: N=C(COC(F)(F)F)OCB(O)O

23
C8H12F2S
H -3.101 0.837 -1.616
H 0.204 -0.754 -1.268
H -1.415 0.640 -2.347
C 0.536 1.313 0.713
S 0.429 -0.382 1.092
F 0.798 4.367 2.093
C -2.112 0.409 -1.552
F 2.542 4.063 0.826
C 1.279 2.182 1.402
H -1.122 -2.882 -1.110
H 0.672 3.848 0.175
H -2.467 -0.604 0.255
C -1.761 -0.383 -0.539
C -0.415 -1.011 -0.406
H -0.082 1.648 -0.113
H 0.710 -4.316 -0.260
C 1.273 3.621 1.054
H 1.380 -3.000 -1.222
C -0.507 -2.532 -0.279
H -1.050 -2.777 0.637
C 0.842 -3.236 -0.305
H 1.900 1.887 2.238
H 1.467 -2.938 0.534

Structure: C=C[C@H](CC)S/C=C/C(F)F

28
C10H7F3N6O2
H -1.778 2.374 0.028
H 2.355 -0.222 0.055
N 0.854 -4.157 -1.323
C -2.111 3.104 3.176
H -0.770 2.476 4.744
C 1.080 -2.871 -0.989
N 0.389 -2.883 -3.004
C -0.463 1.773 1.626
C 0.372 -0.221 0.766
F 0.450 1.614 -2.012
N -2.405 3.091 1.873
N 0.411 -4.157 -2.562
O -0.368 -0.879 1.434
O 0.416 1.133 0.764
N 1.639 -2.216 0.115
H 2.040 -0.321 -2.228
F -0.182 0.155 -3.462
H -2.783 3.647 3.825
F -1.093 0.192 -1.511
H 0.048 -2.694 -3.929
C -1.573 2.413 1.089
C -0.996 2.455 3.687
C 0.782 -2.048 -2.021
C 0.066 0.348 -2.155
C 1.445 -0.777 -0.162
C 1.130 -0.637 -1.714
N -0.151 1.782 2.900
H 1.198 -2.471 0.990

Structure: O=C(Oc1cnccn1)[C@H]1Nc2nn[nH]c2[C@H]1C(F)(F)F